Calculated geometry of O=S(=O)(Nc1noc2c1OCN[C@H]2CO)c1cocn1, C9H10N4O6S (gas phase, Å, at the energy minimum)

30
O=S(=O)(Nc1noc2c1OCN[C@H]2CO)c1cocn1 C9H10N4O6S
C 1.178 -1.853 1.886
H -0.759 -4.048 0.218
N 0.750 1.129 -0.232
O -2.146 4.258 0.057
H -1.270 -2.727 1.314
H 0.669 -1.705 2.842
O -0.545 -2.179 -0.535
H 2.892 -2.714 2.829
C -1.180 3.888 -0.822
C -3.153 3.375 -0.158
H 1.481 -3.454 0.672
C -0.503 -3.075 0.620
H -0.255 4.432 -0.827
H -4.034 3.489 0.446
C -1.652 2.832 -1.518
H 2.991 -0.958 2.612
S -0.811 1.944 -2.752
C 0.054 0.224 -0.877
O 1.240 0.480 0.917
C 2.678 -1.894 2.147
H -1.307 -0.210 -2.334
N -0.591 0.455 -2.081
O 0.452 2.571 -2.900
H 3.408 -1.363 0.424
O 3.409 -2.157 0.964
C 0.054 -1.021 -0.192
N -2.925 2.502 -1.076
N 0.751 -3.127 1.295
C 0.805 -0.796 0.905
O -1.681 1.701 -3.847

Rotational constants (GHz): 0.624, 0.181, 0.174